Acidities (calculated, isolated molecules, 298.15 K, machine-learned potential, ±0.5 kcal/mol):

**C=C(CC)COC=CS**

ion formed: atom; deprotonation enthalpy (kcal/mol)
C=C(CC)COC=C[S-]: S; 345.0

**C=C(N)COC=CO**

C=C(N)COC=C[O-]: O; 346.8
C=C([NH-])COC=CO: N; 367.1

**C=C(S)COC=CCN**

C=C([S-])COC=CCN: S; 337.7
C=C(S)COC=CC[NH-]: N; 390.7

**C=COCC(=C)B(O)O**

C=COCC(=C)B([O-])O: O; 355.4